**Geometry (computed, gas phase, Å, at the energy minimum)**

**CCC(=O)N[C@@H]1C[C@H](OC(F)(F)F)C[C@@H]1[C@@H](O)c1cccnn1, C14H18F3N3O3**

41
CCC(=O)N[C@@H]1C[C@H](OC(F)(F)F)C[C@@H]1[C@@H](O)c1cccnn1 C14H18F3N3O3
C 1.00 -2.53 1.72
H 2.68 3.83 3.24
F -2.05 -1.22 -4.97
H -0.51 -2.20 -1.54
H 1.61 -4.47 2.40
H -1.81 1.32 -1.28
N -1.52 -3.25 2.60
H -1.72 -1.27 -0.65
O 2.72 1.64 -0.02
C 0.32 0.99 -1.17
H -0.29 2.47 0.20
C -0.98 1.10 -1.95
H 1.97 -2.20 1.37
C -2.77 -0.43 -4.17
O -1.24 0.40 1.22
C 2.55 3.00 2.56
F -2.53 0.83 -4.56
C -0.49 -4.08 2.71
O -2.50 -0.62 -2.88
C -0.12 -1.69 1.62
C 0.80 -3.76 2.28
C -0.04 -0.32 1.01
H -0.48 -0.52 -3.30
C -0.82 -1.19 -1.26
F -4.05 -0.69 -4.37
H 0.78 0.22 1.49
H 0.82 3.82 1.53
H 3.53 2.60 2.30
H 1.17 0.99 -1.85
N 0.52 2.10 -0.28
C 1.74 2.32 0.28
C -1.15 -0.32 -2.46
H -0.94 1.84 -2.74
H 1.25 -0.89 -0.59
N -1.32 -2.05 2.06
C 1.82 3.44 1.29
C 0.27 -0.42 -0.49
H -1.86 -0.22 1.62
H 2.37 4.25 0.81
H -0.72 -5.04 3.15
H 1.99 2.22 3.08

Rotational constants (GHz): 0.279, 0.167, 0.116

**CCC(=O)N[C@@H]1CC[C@@H]2C[C@@H]3CSCO[C@]23C1, C13H21NO2S**

38
CCC(=O)N[C@@H]1CC[C@@H]2C[C@@H]3CSCO[C@]23C1 C13H21NO2S
C 0.12 -1.91 -1.32
H -0.10 -3.04 0.50
C -2.88 -0.03 -1.12
H -0.20 2.78 -1.06
C -2.28 -0.85 -2.30
H -4.33 1.25 -2.04
H 1.54 -2.49 0.25
O 2.74 -0.94 2.39
H -2.95 -1.54 -2.82
C -3.51 1.33 -1.33
C 4.25 1.52 2.34
H -1.19 0.51 1.62
C -1.48 -0.18 -0.44
H 0.25 -2.82 -1.91
H 4.68 0.70 2.91
H -3.58 -0.66 -0.57
H -3.91 1.72 -0.39
H -1.87 -1.10 1.44
H -1.39 2.31 0.17
C -1.15 -0.40 1.02
C -1.31 -1.45 -1.26
O -0.58 0.80 -0.98
C 2.48 -0.08 1.55
H 0.41 -1.39 2.13
H 4.20 0.47 0.46
C -1.04 2.12 -0.85
H -1.88 -2.22 -0.73
C 0.26 -1.02 1.12
H 1.16 0.64 0.16
H 0.76 -1.14 -1.74
H -1.78 -0.20 -3.01
N 1.27 0.01 0.94
H 3.02 1.76 0.57
S -2.34 2.53 -2.02
C 0.50 -2.20 0.15
H 5.04 2.19 2.02
C 3.50 0.96 1.14
H 3.58 2.07 3.00

Rotational constants (GHz): 0.767, 0.264, 0.219

**CCC(=O)N[C@@H]1CC[C@@H]2C[C@H]3CSCO[C@@]23C1, C13H21NO2S**

38
CCC(=O)N[C@@H]1CC[C@@H]2C[C@H]3CSCO[C@@]23C1 C13H21NO2S
C -0.83 -0.39 -1.37
H 1.23 -3.24 -1.17
H -0.12 -3.08 -0.07
H 2.26 0.23 1.75
H 1.65 2.67 5.54
C -0.60 0.08 -2.83
H 0.48 -1.61 -3.88
C 0.65 1.15 2.61
O -0.56 1.28 2.64
S -3.23 0.85 -3.07
H -0.57 1.22 0.04
H -2.13 -1.20 -3.65
C -2.91 0.67 -1.26
C 0.51 -0.49 0.78
O -2.19 -0.49 -0.96
H 0.89 0.81 -0.87
C 1.03 2.01 4.93
H 2.58 1.53 3.49
H 2.22 -1.14 -0.33
C 0.58 -2.51 -0.69
C 1.39 -1.60 0.22
H 1.63 2.95 3.08
H 0.01 2.39 4.92
H -1.67 0.14 -4.70
H -3.87 0.60 -0.77
H -0.24 1.10 -2.94
C -0.22 -1.75 -1.74
C -1.84 -0.15 -3.66
C 1.57 1.95 3.51
H -1.03 -2.38 -2.11
H 1.46 -0.70 -2.71
H -0.35 -0.92 1.30
H 1.82 -2.18 1.04
N 1.26 0.29 1.75
H -2.39 1.56 -0.91
H 1.03 1.03 5.39
C 0.46 -1.06 -2.94
C 0.01 0.39 -0.36

Rotational constants (GHz): 0.759, 0.238, 0.197

**CCC(=O)N[C@@H]1CC[C@H]2C[C@@H]3CSCO[C@]23C1, C13H21NO2S**

38
CCC(=O)N[C@@H]1CC[C@H]2C[C@@H]3CSCO[C@]23C1 C13H21NO2S
C -1.05 -0.50 -1.21
C -1.51 3.31 -1.23
H 2.69 0.62 -1.37
H -1.77 4.05 -1.99
H -0.40 -0.67 1.22
N 0.02 -1.46 0.75
C 0.29 1.90 -2.37
C 0.64 -2.42 1.47
H -0.15 -3.02 3.33
H 0.15 -1.29 3.24
C -0.76 0.94 -0.79
H -3.18 0.79 -0.05
C 0.71 1.35 -0.99
H 0.75 2.84 -2.69
C -2.61 1.52 0.53
H 2.31 -3.47 3.34
C -1.17 1.98 -1.86
H -0.23 -2.48 -1.02
H -0.66 3.70 -0.66
H 2.08 0.25 0.22
H -1.96 1.67 -2.55
H 0.41 1.16 -3.17
H 2.11 -1.83 -0.99
H -2.96 1.51 1.56
H -2.04 -0.79 -0.87
C 1.80 0.30 -0.83
H -1.05 -0.56 -2.30
C 0.56 -2.27 2.98
S -2.94 3.20 -0.12
O 1.22 -3.36 0.94
H 1.83 -2.45 4.71
C 0.01 -1.47 -0.70
H 1.29 -1.13 -2.38
O -1.24 1.20 0.54
H 2.63 -1.74 3.31
C 1.37 -1.09 -1.29
H 0.91 2.19 -0.32
C 1.91 -2.50 3.63

Rotational constants (GHz): 0.788, 0.259, 0.222

**CCC(=O)N[C@@H]1CC[C@H]2C[C@H]3CSCO[C@@]32C1, C13H21NO2S**

38
CCC(=O)N[C@@H]1CC[C@H]2C[C@H]3CSCO[C@@]32C1 C13H21NO2S
H -2.06 -0.58 2.57
H 0.82 -0.98 -0.63
C 3.77 -3.40 -0.18
S -0.61 2.56 -2.85
H 0.47 -0.64 2.91
H -0.44 0.37 -3.66
H -0.18 0.98 2.76
C -1.61 3.15 -1.42
H 1.85 0.72 1.43
H 1.72 -3.84 0.30
H -2.09 0.67 -3.10
C 2.07 -1.82 0.77
C -2.09 1.91 -0.72
C -1.35 -0.54 1.74
H -2.72 -0.36 0.09
C -0.02 0.04 2.22
H -2.88 1.46 -1.32
C 0.91 0.33 1.04
C -1.96 0.24 0.59
H -1.94 2.27 1.46
C -1.03 0.83 -0.50
H 4.35 -2.61 -0.65
C 2.30 -3.02 -0.13
H -1.18 -1.56 1.42
N 1.22 -0.88 0.29
C 0.28 1.35 0.11
O -0.72 0.07 -1.67
H 3.91 -4.31 -0.75
C -2.52 1.68 0.76
H -0.94 3.75 -0.80
H 4.15 -3.54 0.82
H -2.42 3.79 -1.77
H -3.58 1.78 0.99
H 0.09 2.25 0.70
C -1.03 0.79 -2.85
O 2.62 -1.71 1.86
H 0.95 1.62 -0.70
H 1.90 -2.83 -1.13

Rotational constants (GHz): 0.737, 0.274, 0.228